**Conformers, calculated (isolated molecules, atoms numbered as in the SMILES, hydrogens last, from a machine-learned potential, ±0.4 kJ/mol)**

CC#CCNC(=O)CS(C)(=O)=O

conformer: shape | relative energy (kJ/mol)
1: C3-C4-N5-C6 85°; C4-N5-C6-O7 13°; N5-C6-C8-S9 58°; C6-C8-S9-C10 51°; hydrogen bond N5-H···O11 2.10 Å | 0.00
2: C3-C4-N5-C6 -178°; C4-N5-C6-O7 -2°; N5-C6-C8-S9 -52°; C6-C8-S9-C10 -57°; hydrogen bond N5-H···O12 2.11 Å | 2.98
3: C3-C4-N5-C6 172°; C4-N5-C6-O7 2°; N5-C6-C8-S9 51°; C6-C8-S9-C10 56°; hydrogen bond N5-H···O11 2.11 Å | 3.02
4: C3-C4-N5-C6 -167°; C4-N5-C6-O7 7°; N5-C6-C8-S9 89°; C6-C8-S9-C10 63° | 4.71
5: C3-C4-N5-C6 162°; C4-N5-C6-O7 -7°; N5-C6-C8-S9 -95°; C6-C8-S9-C10 -65° | 5.03

ON[C@@H]1CCCOOC1

1: H10-O1-N2-C3 -123°; O1-N2-C3-C4 -61° | 0.00
2: H10-O1-N2-C3 -128°; O1-N2-C3-C4 -165° | 0.46
3: H10-O1-N2-C3 131°; O1-N2-C3-C4 50° | 0.77
4: H10-O1-N2-C3 -124°; O1-N2-C3-C4 71° | 4.18
5: H10-O1-N2-C3 124°; O1-N2-C3-C4 -178° | 4.73

C=C[C@@H](N/C=C/C)c1ccc(OC)cc1

1: C1-C2-C3-N4 119°; C2-C3-N4-C5 -163°; C3-N4-C5-C6 -15°; C2-C3-C8-C9 84°; C10-C11-O12-C13 -179° | 0.00
2: C1-C2-C3-N4 119°; C2-C3-N4-C5 -175°; C3-N4-C5-C6 140°; C2-C3-C8-C9 -79°; C10-C11-O12-C13 180° | 3.79
3: C1-C2-C3-N4 -14°; C2-C3-N4-C5 -165°; C3-N4-C5-C6 -15°; C2-C3-C8-C9 85°; C10-C11-O12-C13 180° | 4.03
4: C1-C2-C3-N4 133°; C2-C3-N4-C5 -79°; C3-N4-C5-C6 14°; C2-C3-C8-C9 -68°; C10-C11-O12-C13 179° | 4.42
5: C1-C2-C3-N4 122°; C2-C3-N4-C5 -67°; C3-N4-C5-C6 -141°; C2-C3-C8-C9 101°; C10-C11-O12-C13 -180° | 4.69

Cc1ccc(/C=N/O)cc1CC(C)(C)C

1: C4-C5-C6-N7 -178°; C6-N7-O8-H22 -180°; C9-C10-C11-C12 -81°; C10-C11-C12-C13 -179° | 0.00
2: C4-C5-C6-N7 2°; C6-N7-O8-H22 -179°; C9-C10-C11-C12 82°; C10-C11-C12-C13 -62° | 0.45

Cc1ccc(/C=N\O)cc1CC(C)(C)C

1: C4-C5-C6-N7 175°; C6-N7-O8-H22 -179°; C9-C10-C11-C12 81°; C10-C11-C12-C13 59° | 0.00
2: C4-C5-C6-N7 -1°; C6-N7-O8-H22 -180°; C9-C10-C11-C12 -82°; C10-C11-C12-C13 180° | 0.34

N#CCC[C@@H](F)C1CCC1

1: C2-C3-C4-C5 64°; C3-C4-C5-F6 60°; C4-C5-C7-C8 175° | 0.00
2: C2-C3-C4-C5 178°; C3-C4-C5-F6 57°; C4-C5-C7-C8 -171° | 1.42
3: C2-C3-C4-C5 -81°; C3-C4-C5-F6 -61°; C4-C5-C7-C8 66° | 3.22
4: C2-C3-C4-C5 -56°; C3-C4-C5-F6 178°; C4-C5-C7-C8 -61° | 4.80
5: C2-C3-C4-C5 176°; C3-C4-C5-F6 -61°; C4-C5-C7-C8 65° | 4.96